# Isomers (computed, gas phase, 298.15 K)

## C16H23F3N2O2S (±0.04 eV)

{"isomer": "CC(C)(C)[C@@H](CC(F)(F)F)c1nc(OC(=O)[C@H]2CCCSC2)c[nH]1", "relative_enthalpy_ev": 0.000}
{"isomer": "CN(C)c1ccc(C(F)(F)F)cc1S(=O)(=O)CC[C@@H]1CCCCN1", "relative_enthalpy_ev": 1.798}

## C10H18ClN5O (±0.012 eV)

{"isomer": "CNC[C@@](C)(/C=N/O)c1c(Cl)c(C)nn1CN", "relative_enthalpy_ev": 0.000}
{"isomer": "CNC[C@@](C)(/C=N\\O)c1c(Cl)c(C)nn1CN", "relative_enthalpy_ev": 0.090}

## C15H13BrFN3O2S (±0.04 eV)

{"isomer": "CCc1nnc(/N=C/c2c(Br)cc3c(c2C(C)=O)OC[C@@H]3F)s1", "relative_enthalpy_ev": 0.000}
{"isomer": "Cc1c(N[C@@H](C)CC#N)c(Br)c2cc(S)cc(F)c2c1[N+](=O)[O-]", "relative_enthalpy_ev": 1.412}

## C13H22N4O3S (±0.013 eV)

{"isomer": "O=S(=O)(Nc1nn[nH]c1CCO)[C@@H]1CCC[C@@H]2CC[C@@H]2C1", "relative_enthalpy_ev": 0.000}
{"isomer": "O=S(=O)(Nc1nn[nH]c1CCO)[C@@H]1CCC[C@@H]2CC[C@H]2C1", "relative_enthalpy_ev": 0.053}
{"isomer": "O=S(=O)(Nc1nn[nH]c1CCO)[C@@H]1CCC[C@H]2CC[C@@H]2C1", "relative_enthalpy_ev": 0.056}
{"isomer": "O=S(=O)(Nc1nn[nH]c1CCO)[C@@H]1CCC[C@H]2CC[C@H]2C1", "relative_enthalpy_ev": 0.175}

## C15H15N7O (±0.04 eV)

{"isomer": "CN(CNC(=O)Nc1cncnc1)c1ccc2nccnc2c1", "relative_enthalpy_ev": 0.000}
{"isomer": "O=C(Nc1cnn[nH]1)c1ccnc(CCCc2ccncc2)n1", "relative_enthalpy_ev": 0.461}
{"isomer": "CC(=O)c1ccnc(NCc2cncc3nc(CN)nnc23)c1", "relative_enthalpy_ev": 1.162}
{"isomer": "NCc1cnnc(NNCC(=O)c2cccc3nccnc23)c1", "relative_enthalpy_ev": 2.281}

## C5H8BClO2 (±0.008 eV)

{"isomer": "OB(O)[C@@H]1C[C@H]1/C=C\\Cl", "relative_enthalpy_ev": 0.000}
{"isomer": "OB(O)[C@@H]1C[C@H]1/C=C/Cl", "relative_enthalpy_ev": 0.020}
{"isomer": "OB(O)[C@@H]1C[C@@H]1/C=C\\Cl", "relative_enthalpy_ev": 0.029}
{"isomer": "OB(O)[C@@H]1C[C@@H]1/C=C/Cl", "relative_enthalpy_ev": 0.063}

## C8H10O (±0.008 eV)

{"isomer": "C=C/C=C/[C@@H](O)C#CC", "relative_enthalpy_ev": 0.000}
{"isomer": "C=C/C=C\\[C@@H](O)C#CC", "relative_enthalpy_ev": 0.106}

## C8H14O2 (±0.009 eV)

{"isomer": "CO/C=C/[C@@H](O)C1CCC1", "relative_enthalpy_ev": 0.000}
{"isomer": "CO/C=C\\[C@@H](O)C1CCC1", "relative_enthalpy_ev": 0.099}